# Electron affinities of radicals, computed (gas phase, 298.15 K, from a machine-learned potential, ±3 kJ/mol)

radical                                 anion                                    electron affinity (kJ/mol)
NC(=O)[CH]NC(=O)c1cccc([N+](=O)[O-])c1  NC(=O)[CH-]NC(=O)c1cccc([N+](=O)[O-])c1  193
[NH]C(=O)CNC(=O)c1cccc([N+](=O)[O-])c1  [NH-]C(=O)CNC(=O)c1cccc([N+](=O)[O-])c1  354
NC(=O)C[N]C(=O)c1cccc([N+](=O)[O-])c1   NC(=O)C[N-]C(=O)c1cccc([N+](=O)[O-])c1   373